# Calculated tautomers (gas phase, 298.15 K, ±0.5 kcal/mol)

| tautomer A | tautomer B | ΔH (A to B) (kcal/mol) | ΔG (A to B) (kcal/mol) | B at equilibrium (%) |
| --- | --- | --- | --- | --- |
| COC(=O)COC(=O)C(C)N | COC(O)=COC(O)C(C)=N | 47.6 | 47.7 | <1 |
| COC(=O)COC(=O)C(C)N | COC(=O)COC(O)=C(C)N | 24.1 | 24.2 | <1 |
| COC(=O)COC(=O)C(C)N | COC(O)=COC(O)=C(C)N | 49.4 | 49.6 | <1 |
| COC(=O)COC(=O)C(C)N | C=C(N)C(O)OC=C(O)OC | 49.9 | 49.9 | <1 |
| CC(=O)CCC(=O)C=CCC#N | C=C(O)C=CC(=O)CCCC#N | 8.7 | 9.8 | <1 |
| CC(=O)CCC(=O)C=CCC#N | CC(O)=CC=C(O)CC=CC#N | 14.6 | 16.7 | <1 |
| CC(=O)CCC(=O)C=CCC#N | CC(=O)CC=C(O)C=CCC#N | 10.6 | 11.1 | <1 |
| CC(=O)CCC(=O)C=CCC#N | CC(=O)CCC(=O)CC=CC#N | -0.3 | -0.6 | 73 |
| CC(=O)Nc1ccc(CO)cc1C(=O)O | C=C(O)N=C1CC=C(CO)C=C1C(=O)O | 50.2 | 50.7 | <1 |
| CC(=O)Nc1ccc(CO)cc1C(=O)O | C=C(O)N=C1C=CC(CO)=CC1C(=O)O | 53.8 | 54.4 | <1 |
| CC(=O)Nc1ccc(CO)cc1C(=O)O | CC(=O)N=C1C=CC(CO)=CC1C(=O)O | 36.5 | 37.1 | <1 |
| CC(=O)Nc1ccc(CO)cc1C(=O)O | CC(O)=Nc1ccc(CO)cc1C(=O)O | 13.6 | 14.3 | <1 |
| CN(C)CC(=O)Nc1cccc(C2CC2)c1 | CN(C)CC(O)=Nc1cccc(C2CC2)c1 | 14.3 | 14.1 | <1 |
| CN(C)CC(=O)Nc1cccc(C2CC2)c1 | CN(C)C=C(O)Nc1cccc(C2CC2)c1 | 22.8 | 22.6 | <1 |
| CC(=O)NNC(=O)NC1CCC1 | CC(=O)NN=C(O)NC1CCC1 | 7.6 | 8.7 | <1 |
| CC(=O)NNC(=O)NC1CCC1 | C=C(O)NN=C(O)NC1CCC1 | 33.2 | 34.1 | <1 |
| CC(=O)NNC(=O)NC1CCC1 | CC(O)=NNC(O)=NC1CCC1 | 21.6 | 22.8 | <1 |
| CC(=O)NNC(=O)NC1CCC1 | C=C(O)NNC(O)=NC1CCC1 | 38.4 | 39.6 | <1 |
| N=C(Cc1ccccc1)OCCC(=O)O | N=C(Cc1ccccc1)OCC=C(O)O | 14.9 | 16.2 | <1 |